Distorted molecules, calculated positions (Å) and forces (meV/Å, ±9). Atoms in the order of the SMILES, hydrogens last

CC(=O)O[C@H](C)c1ccco1:

Energy above the relaxed shape: 5361 meV

21
positions, forces
C 2.127 -2.417 0.603 729 27 -2698
C 1.165 -1.637 -0.260 -3779 292 -1744
O 0.148 -1.966 -0.980 4350 61 2925
O 1.427 -0.332 -0.074 -896 67 -598
C 0.435 0.504 -0.732 1803 2525 -2143
C 1.108 1.919 -0.804 2991 -4813 -5135
C -0.783 0.704 -0.048 -4352 -3102 -395
C -2.070 0.129 -0.209 11758 -8111 -15981
C -2.838 0.501 0.580 -14243 7076 16962
C -2.202 1.408 1.529 2674 -5444 -9655
O -0.911 1.397 1.001 730 4077 4872
H 1.550 -2.709 1.474 786 794 891
H 3.184 -1.851 0.505 -2613 -1535 1240
H 2.148 -3.366 0.083 743 -390 -169
H 0.175 0.110 -1.768 708 466 1470
H 1.422 2.316 0.036 1134 1513 4477
H 0.676 2.638 -1.388 -1994 1478 -1303
H 2.093 1.720 -1.438 -1585 376 1343
H -2.228 -0.607 -1.092 182 1302 1746
H -3.909 0.244 1.025 2109 129 -2140
H -2.428 1.811 2.352 -1235 3213 6034

C#CCC(=O)[C@H](O)SC:

Energy above the relaxed shape: 148 meV

17
positions, forces
C -2.334 0.689 -2.295 -300 253 -1243
C -2.076 0.412 -1.167 464 -236 1407
C -1.722 0.098 0.214 -1760 -695 297
C -0.527 -0.756 0.388 2205 -1124 823
O -0.352 -1.483 1.369 -562 898 -1140
C 0.646 -0.629 -0.614 -458 -795 218
O 1.577 -1.666 -0.421 -576 335 369
S 1.339 1.028 -0.422 -171 319 -234
C 1.985 0.880 1.230 785 -1379 257
H -2.564 0.927 -3.300 -51 36 -128
H -2.557 -0.459 0.714 577 541 -406
H -1.577 1.005 0.780 117 372 183
H 0.234 -0.668 -1.625 225 91 28
H 1.360 -2.035 0.457 79 143 -385
H 2.510 1.778 1.476 344 577 -52
H 1.255 0.708 2.005 -509 -9 48
H 2.701 0.027 1.262 -408 672 -43